Isomers, calculated (gas phase, 298.15 K)

**C19H36N4S (±4 kJ/mol)**

isomer	enthalpy above the lowest of these (kJ/mol)
CC(C)(C)[C@@H]1CCCCC[C@H](CCCc2nnn(C(C)(C)C)n2)S1	0
CN([C@@H]1CCCNC1)[C@@]12CNCC[C@@H]1CC[C@H]1CCCCN[C@@H]1S2	63

**C15H22N2O (±3 kJ/mol)**

isomer	enthalpy above the lowest of these (kJ/mol)
NCc1cccn1CC(=O)[C@@H]1CC[C@H]2CC[C@H]2C1	210
c1ccc(CO[C@@]23CCCC[C@H]2CNCC3)nc1	130
CCc1ccc(NC(=O)NC2CCCCC2)cc1	0

**C4H10O2Si (±1.4 kJ/mol)**

isomer	enthalpy above the lowest of these (kJ/mol)
CC(=O)C[C@@H](O)[SiH3]	35
CO[SiH2]C[C@@H]1CO1	36
CC1([SiH3])OCCO1	94
CCC(=O)OC[SiH3]	0
COCC(=O)C[SiH3]	75